# Geometry (calculated, gas phase, Å, at the energy minimum)

33
C10H18BClO3
C 1.256 1.316 -1.209
H -1.716 0.079 1.895
C -2.037 -0.476 1.006
H -1.448 -0.666 -1.043
C 0.319 -0.615 0.154
C -0.614 -2.458 1.582
O 1.366 3.534 -0.028
H -2.439 -2.511 0.452
H -0.240 -1.988 2.496
B 1.814 2.245 -0.033
C -0.178 1.740 -1.580
H 1.786 4.039 0.672
O 0.878 -0.900 -2.117
H 1.388 -0.565 -2.860
H -0.610 -3.535 1.756
H -2.679 -2.184 2.160
H 1.330 -2.457 0.641
C 1.246 -0.195 -0.982
C -1.109 -0.124 -0.153
Cl 2.986 -0.729 -0.576
H -2.157 1.665 -0.719
H -0.873 1.926 0.447
H 1.916 1.503 -2.067
C -1.139 1.369 -0.458
H -0.011 -2.637 -0.479
H -0.196 2.813 -1.758
H 0.669 -0.095 1.054
C -2.031 -1.969 1.310
O 2.701 1.890 0.932
H -3.048 -0.137 0.771
C 0.318 -2.117 0.424
H 3.038 0.996 0.810
H -0.487 1.242 -2.501

Structure: OB(O)[C@@H]1CC[C@@H]2CCCC[C@H]2[C@]1(O)Cl

33
C10H18BClO3
H -1.076 -1.138 1.926
O -0.944 -0.187 1.885
H 1.501 -0.464 -0.360
H 1.509 1.736 0.848
C 0.261 -2.163 0.043
Cl 1.602 -0.568 2.438
H -0.221 -2.673 -3.347
C -0.478 2.148 0.160
H -0.770 -2.376 0.350
O -0.514 1.962 3.582
B 0.327 2.344 2.586
C 0.305 0.064 1.301
C -0.423 -2.224 -2.374
H -0.995 1.873 -1.920
C -0.249 -0.712 -2.444
H 0.331 -3.900 -1.234
C -0.471 -0.039 -1.092
H -0.935 -0.282 -3.177
H -1.500 -0.242 -0.770
C 0.469 -0.652 -0.042
H 0.924 -2.592 0.793
H -1.463 -2.456 -2.126
H -0.933 1.122 3.367
H 1.534 -2.677 -1.607
H 0.765 -0.480 -2.786
H 0.716 1.683 -1.565
C 0.490 1.571 1.208
C -0.291 1.470 -1.189
H 0.826 3.935 3.558
C 0.490 -2.824 -1.313
H -1.508 2.013 0.500
O 1.025 3.507 2.723
H -0.304 3.221 0.076

Structure: OB(O)[C@@H]1CC[C@H]2CCCC[C@@H]2[C@@]1(O)Cl

34
C10H20BNO2
C -0.124 -3.165 0.820
H -2.370 -0.048 -0.149
C -1.249 -2.094 -1.139
H 2.666 -0.478 0.655
H 0.801 1.862 -1.229
H -0.254 -0.310 -1.799
C 0.856 -1.202 -0.190
H -2.208 -1.858 -1.604
C -1.308 0.139 0.032
H 1.428 -2.072 1.554
H 2.286 0.212 -0.904
C 1.328 1.208 0.721
H -1.230 4.104 -0.381
C 0.431 2.044 -0.209
H -1.522 1.943 -1.116
H -1.942 -3.857 -0.094
C -1.048 1.629 -0.179
C -1.458 -2.906 0.136
B 0.620 3.602 -0.018
H 2.195 1.803 1.005
H 0.475 -3.831 0.178
C -0.477 -0.803 -0.847
H -0.274 -3.669 1.774
O -0.386 4.516 -0.189
H -1.567 2.162 0.625
H 1.348 -1.896 -0.894
N 0.561 -1.899 1.061
H -2.111 -2.364 0.822
O 1.854 4.093 0.292
H -0.682 -2.696 -1.856
H -1.127 -0.120 1.075
H 1.845 5.051 0.345
C 1.845 -0.068 0.057
H 0.797 0.969 1.645

Structure: OB(O)[C@@H]1CC[C@@H]2CCCN[C@@H]2CC1

28
C8H16BNO2
H 1.967 -1.488 0.861
C 0.809 0.310 0.989
C 0.839 -1.241 -0.975
H -1.610 2.054 -0.083
C -0.536 -0.239 1.470
C -0.847 2.011 0.696
B 0.531 -0.126 -2.059
H -1.709 -0.266 -0.336
H 1.375 0.650 1.868
H -0.978 -2.393 -1.230
H -0.735 0.657 -3.285
N 0.388 1.427 0.136
H -0.906 1.435 2.789
H 1.117 2.116 0.024
H 2.563 -0.182 -0.143
C -0.400 -1.949 -0.419
C 1.648 -0.679 0.197
C -1.286 -0.987 0.365
H -2.126 -1.523 0.812
H 1.462 -1.989 -1.482
H -0.391 -0.888 2.335
C -1.261 1.058 1.829
H 2.392 0.437 -2.292
H -2.342 0.934 1.892
O 1.529 0.601 -2.671
O -0.725 0.002 -2.585
H -0.079 -2.767 0.235
H -0.690 3.026 1.063

Structure: OB(O)[C@@H]1CC[C@@H]2CCN[C@@H]2C1

28
C8H16BNO2
O 1.836 -1.188 2.550
H 1.006 -2.747 0.008
O -0.331 -2.040 2.505
C 1.458 0.681 -0.359
H -1.394 -2.044 0.173
H 1.478 1.014 0.684
H 2.200 1.273 -0.899
H 2.798 -1.001 -0.038
H -0.305 2.743 0.108
C -0.570 2.276 -0.842
H -2.602 2.486 -0.073
C 0.751 -1.704 0.232
H -0.689 -1.690 -1.407
H 2.567 -0.892 2.008
C -0.954 0.040 -0.195
C 0.068 0.893 -0.926
H 1.867 -1.082 -1.508
C -0.652 -1.435 -0.345
C -2.087 1.977 -0.892
H -0.253 2.944 -1.640
H -2.536 2.315 -1.825
N -2.197 0.505 -0.793
H 0.059 0.562 -1.971
H -0.894 0.297 0.879
B 0.766 -1.619 1.812
H -0.190 -1.980 3.453
H -3.003 0.230 -0.249
C 1.802 -0.811 -0.450

Structure: OB(O)[C@@H]1CC[C@@H]2CCN[C@H]2C1

28
C8H16BNO2
C 0.680 1.095 0.149
C -1.504 -0.219 0.134
B -3.027 -0.179 0.564
H 1.973 -0.164 -2.448
N 0.827 1.193 -1.309
O -3.579 -1.039 1.466
C 2.703 0.009 -0.400
H 3.241 -0.922 -0.576
C -0.727 -1.431 0.653
H 2.800 1.353 -2.122
C 2.128 0.609 -1.693
H -0.824 1.149 1.665
H -3.481 1.325 -0.578
H -1.460 -0.244 -0.962
H -1.231 -2.360 0.373
H 0.747 2.149 -1.619
C -0.782 1.063 0.574
H 0.646 -1.529 -0.982
H -1.284 1.950 0.178
H -2.943 -1.675 1.793
H 1.716 -0.200 1.540
C 0.696 -1.441 0.107
O -3.896 0.748 0.063
H 3.389 0.714 0.070
H -0.691 -1.401 1.749
H 1.246 -2.311 0.471
H 1.170 1.935 0.661
C 1.466 -0.175 0.478

Structure: OB(O)[C@@H]1CC[C@H]2CCN[C@H]2C1